Proton affinities (computed, gas phase, 298.15 K, ±3 kJ/mol)

CS(=O)(=O)c1ccc(C=Cc2cn[nH]c2)nn1

ion formed: atom | proton affinity (kJ/mol)
- CS(=O)(=O)c1ccc(C=Cc2cn[nH]c2)[nH+]n1: N | 929.2
- CS(=O)(=O)c1ccc(C=Cc2cn[nH]c2)n[nH+]1: N | 923.2
- CS(=O)(=O)c1ccc(C=Cc2c[nH][nH+]c2)nn1: N | 895.7
- CS(=O)(=[OH+])c1ccc(C=Cc2cn[nH]c2)nn1: O | 848.7

CS(=O)(=O)c1ccc(C=NO)cn1

- CS(=O)(=O)c1ccc(C=NO)c[nH+]1: N | 903.6
- CS(=O)(=[OH+])c1ccc(C=NO)cn1: O | 843.2
- CS(=O)(=O)c1ccc(C=[NH+]O)cn1: N | 822.3
- CS(=O)(=O)c1ccc(C=N[OH2+])cn1: O | 718.7

CS(=O)(=O)c1ccc(NCc2ccnnc2Cl)nc1C(F)(F)F

- CS(=O)(=O)c1ccc(NCc2cc[nH+]nc2Cl)nc1C(F)(F)F: N | 921.9
- CS(=O)(=O)c1ccc(NCc2ccn[nH+]c2Cl)nc1C(F)(F)F: N | 917.0
- CS(=O)(=O)c1ccc(NCc2ccnnc2Cl)[nH+]c1C(F)(F)F: N | 876.8
- CS(=O)(=O)c1ccc([NH2+]Cc2ccnnc2Cl)nc1C(F)(F)F: N | 832.8
- CS(=O)(=[OH+])c1ccc(NCc2ccnnc2Cl)nc1C(F)(F)F: O | 818.3

CS(=O)(=O)c1ccc(SCCS(=O)(=O)c2ccc[nH]2)cc1

- CS(=O)(=[OH+])c1ccc(SCCS(=O)(=O)c2ccc[nH]2)cc1: O | 865.5
- CS(=O)(=O)c1ccc(SCCS(=O)(=[OH+])c2ccc[nH]2)cc1: O | 849.3
- CS(=O)(=O)c1ccc([SH+]CCS(=O)(=O)c2ccc[nH]2)cc1: S | 836.8